**Reaction enthalpies from bond strengths (calculated, isolated molecules, 298.15 K, bond dissociation enthalpies in kJ/mol, ±3 kJ/mol)**

CN(CC(N)=O)C(=O)CCc1ccccc1 + OO -> CN(CC(N)=O)C(=O)CO + OCc1ccccc1: ΔH -202.1 kJ/mol
  broken: C-C in CN(CC(N)=O)C(=O)CCc1ccccc1 315.3, O-O in OO 209.5
  formed: C-O in CN(CC(N)=O)C(=O)CO 386.7, C-O in OCc1ccccc1 340.2